Distorted molecules, computed positions (nm) and forces (kJ/mol/nm, ±9). Atoms in the order of the SMILES, hydrogens last

# FCCSSCC1CC1

Energy above the relaxed shape: 70.0 kJ/mol

atom x y z Fx Fy Fz
F1 -0.3358 -0.0978 -0.1453 234 -12 471
C2 -0.2181 -0.1744 -0.1223 -1707 274 -1536
C3 -0.1597 -0.1439 0.0102 -1495 -656 640
S4 -0.0153 -0.2399 0.0288 2039 -243 58
S5 0.1196 -0.1413 -0.0941 -174 33 -33
C6 0.1954 -0.0099 0.0103 -1016 -1170 1926
C7 0.0910 0.0833 0.0754 1315 -249 855
C8 0.1354 0.2266 0.1044 3087 -801 -3042
C9 0.0421 0.1944 -0.0082 -813 243 -1045
H10 -0.2534 -0.2776 -0.1358 558 187 343
H11 -0.1557 -0.1450 -0.2047 630 -133 -150
H12 -0.2283 -0.1936 0.0852 562 1181 -309
H13 -0.1380 -0.0380 0.0232 -403 -148 258
H14 0.2525 -0.0649 0.0868 -324 219 13
H15 0.2724 0.0352 -0.0484 17 724 -698
H16 0.0292 0.0416 0.1574 313 -10 -944
H17 0.1067 0.2852 0.1823 -1301 951 2166
H18 0.2424 0.2561 0.0769 -1521 -690 159
H19 0.0764 0.1935 -0.1140 -200 192 968
H20 -0.0623 0.2219 0.0041 199 107 -101

Bond to hydrogen, length, relaxed length, force on H away from its neighbour:
C2–H10 0.1099 0.1088 -397
C2–H11 0.1075 0.1089 444
C3–H12 0.1131 0.1091 -1064
C3–H13 0.1089 0.1087 -193
C6–H14 0.1102 0.1090 -268
C6–H15 0.1068 0.1092 702
C7–H16 0.1108 0.1082 -869
C8–H17 0.1016 0.1078 2576
C8–H18 0.1143 0.1081 -1640
C9–H19 0.1112 0.1080 -984
C9–H20 0.1087 0.1080 -176

# O[C@@H](S)Cc1ccccc1

Energy above the relaxed shape: 100.0 kJ/mol

atom x y z Fx Fy Fz
O1 -0.2204 -0.1634 0.0132 809 -769 312
C2 -0.1258 -0.1587 0.1212 55 -310 532
S3 0.0229 -0.2713 0.0991 -1072 738 -164
C4 -0.0857 -0.0117 0.1484 -2806 -2022 -6189
C5 -0.0113 0.0424 0.0334 3609 1447 -706
C6 -0.0627 0.0774 -0.0932 -825 -767 2402
C7 0.0194 0.1312 -0.1884 -1106 1237 -3377
C8 0.1528 0.1581 -0.1724 583 -1132 1631
C9 0.2104 0.1190 -0.0484 280 1030 -262
C10 0.1345 0.0677 0.0543 -3638 -319 -2376
H11 -0.2273 -0.2568 -0.0165 140 948 397
H12 -0.1739 -0.1925 0.2136 92 -353 -141
H13 0.0629 -0.2013 -0.0081 194 -124 20
H14 -0.1772 0.0380 0.1547 -1576 895 302
H15 -0.0369 -0.0015 0.2302 3138 346 5208
H16 -0.1709 0.0658 -0.1064 524 17 -294
H17 -0.0292 0.1610 -0.2886 780 -514 1591
H18 0.2141 0.1969 -0.2509 81 265 -241
H19 0.3134 0.1446 -0.0246 -24 -218 -328
H20 0.1771 0.0412 0.1445 763 -395 1681

Bond to hydrogen, length, relaxed length, force on H away from its neighbour:
O1–H11 0.0983 0.0960 -1031
C2–H12 0.1095 0.1094 -50
S3–H13 0.1341 0.1339 -23
C4–H14 0.1043 0.1092 1827
C4–H15 0.0958 0.1089 6083
C6–H16 0.1096 0.1080 -484
C7–H17 0.1153 0.1082 -1845
C8–H18 0.1069 0.1082 320
C9–H19 0.1088 0.1082 -146
C10–H20 0.1032 0.1082 1885

# NC(=O)/C=C/C=C\C=C/C(F)(F)F

Energy above the relaxed shape: 69.2 kJ/mol

atom x y z Fx Fy Fz
N1 -0.0527 0.4783 -0.0664 -6501 -1306 10500
C2 -0.0700 0.3538 0.0015 818 794 -1534
O3 -0.1304 0.3360 0.1057 208 766 -607
C4 -0.0029 0.2441 -0.0729 -68 -186 154
C5 -0.0073 0.1186 -0.0255 16 -9 -30
C6 0.0558 0.0072 -0.0923 -3 -45 25
C7 0.0554 -0.1218 -0.0513 14 19 -25
C8 -0.0106 -0.1681 0.0692 2 42 -4
C9 -0.0172 -0.2925 0.1188 -23 -36 48
C10 0.0415 -0.4183 0.0642 20 -17 3
F11 0.1078 -0.4040 -0.0508 5 0 -8
F12 -0.0545 -0.5095 0.0430 -2 6 6
F13 0.1270 -0.4724 0.1523 -18 13 -12
H14 -0.0064 0.4911 -0.1402 4294 1139 -6807
H15 -0.1002 0.5550 -0.0095 1231 -1180 -1694
H16 0.0490 0.2670 -0.1652 -7 22 10
H17 -0.0614 0.1039 0.0671 10 -18 -8
H18 0.1084 0.0303 -0.1842 -3 1 1
H19 0.1075 -0.1940 -0.1121 -11 6 9
H20 -0.0616 -0.0929 0.1279 5 -17 -8
H21 -0.0710 -0.3100 0.2110 13 4 -22

Bond to hydrogen, length, relaxed length, force on H away from its neighbour:
N1–H14 0.0881 0.1002 8128
N1–H15 0.1067 0.1002 -2300
C4–H16 0.1083 0.1083 -7
C5–H17 0.1082 0.1082 -9
C6–H18 0.1084 0.1084 -2
C7–H19 0.1078 0.1078 -14
C8–H20 0.1082 0.1082 -19
C9–H21 0.1082 0.1082 -26